Vibrations (computed, gas phase, harmonic):

COC[C@H](C)OS(=O)(=O)O, C4H10O5S:

Vibrational wavenumbers, cm⁻¹: 80, 100, 134, 162, 173, 200, 225, 267, 292, 380, 405, 417, 465, 523, 530, 567, 604, 780, 825, 888, 907, 923, 956, 999, 1107, 1134, 1167, 1176, 1191, 1229, 1237, 1322, 1330, 1346, 1385, 1422, 1430, 1471, 1479, 1493, 1498, 1503, 1510, 1517, 3031, 3034, 3053, 3097, 3114, 3117, 3135, 3150, 3159, 3352
Zero-point energy: 418.6 kJ/mol
Entropy at 298.15 K (vibrations below 60 cm^-1 counted as 60): 422.0 J/(mol K)
Rotational constants (GHz): 1.593, 1.057, 0.778

N#CN1CC[C@H](CO)C1, C6H10N2O:

Vibrational wavenumbers, cm⁻¹: 64, 118, 133, 164, 197, 266, 360, 429, 481, 535, 552, 584, 785, 795, 829, 860, 937, 966, 1008, 1021, 1053, 1110, 1130, 1172, 1186, 1218, 1227, 1262, 1267, 1305, 1336, 1367, 1370, 1386, 1407, 1445, 1496, 1514, 1526, 1536, 2275, 3006, 3020, 3058, 3071, 3081, 3094, 3103, 3117, 3136, 3789
Zero-point energy: 425.5 kJ/mol
Entropy at 298.15 K (vibrations below 60 cm^-1 counted as 60): 384.9 J/(mol K)
Rotational constants (GHz): 3.035, 1.146, 1.080

CP(C)[C@H](NN)C(=O)c1ccccc1[N+](=O)[O-], C10H14N3O3P:

Vibrational wavenumbers, cm⁻¹: 19, 29, 73, 97, 101, 113, 127, 141, 177, 188, 195, 205, 229, 236, 266, 282, 312, 345, 355, 396, 412, 419, 431, 543, 568, 607, 654, 693, 702, 718, 728, 764, 784, 803, 828, 843, 864, 883, 891, 902, 916, 972, 978, 986, 1012, 1031, 1058, 1097, 1117, 1150, 1174, 1179, 1208, 1252, 1289, 1311, 1316, 1328, 1335, 1339, 1390, 1464, 1474, 1476, 1481, 1487, 1513, 1519, 1589, 1623, 1657, 1663, 1749, 3034, 3036, 3050, 3120, 3123, 3132, 3142, 3185, 3200, 3214, 3232, 3464, 3480, 3581
Zero-point energy: 634.3 kJ/mol
Entropy at 298.15 K (vibrations below 60 cm^-1 counted as 60): 558.6 J/(mol K)
Rotational constants (GHz): 0.615, 0.327, 0.286

C=C[C@H](N)C(=O)OCC#N, C6H8N2O2:

Vibrational wavenumbers, cm⁻¹: 33, 56, 72, 105, 176, 219, 236, 296, 318, 330, 362, 391, 560, 581, 641, 665, 789, 866, 913, 929, 959, 963, 1022, 1042, 1054, 1062, 1155, 1189, 1266, 1306, 1313, 1327, 1403, 1414, 1448, 1477, 1667, 1694, 1816, 2302, 3046, 3097, 3161, 3161, 3183, 3257, 3506, 3588
Zero-point energy: 367.4 kJ/mol
Entropy at 298.15 K (vibrations below 60 cm^-1 counted as 60): 428.5 J/(mol K)
Rotational constants (GHz): 3.267, 0.695, 0.627